**Computed geometry and vibrations (gas phase, Å, at the energy minimum)**

**CC(=O)C/C=C\S(C)(=O)=O, C6H10O3S**

20
CC(=O)C/C=C\S(C)(=O)=O
H -3.281 -0.369 -0.043
C 0.507 -1.737 -0.270
C -0.697 -1.550 -0.812
H -2.935 1.356 -0.344
H -1.981 0.460 0.885
C 1.903 1.605 1.097
H 2.967 1.372 1.082
O -2.070 -0.235 -2.544
H 2.423 -1.167 0.468
H 0.765 -2.762 -0.031
O 0.130 0.171 1.788
H 1.850 -0.170 -0.854
C 1.534 -0.692 0.047
C -2.509 0.395 -0.062
H 1.676 2.176 0.195
H 1.654 2.191 1.976
C 1.080 0.351 1.059
H -1.365 -2.377 -1.011
O -0.303 0.984 -1.297
S -1.349 -0.002 -1.328

Vibrational wavenumbers, cm⁻¹: 68, 84, 106, 139, 144, 202, 225, 238, 282, 345, 378, 399, 453, 475, 516, 582, 626, 694, 752, 807, 838, 880, 965, 982, 988, 993, 1020, 1065, 1172, 1195, 1212, 1262, 1354, 1356, 1364, 1393, 1397, 1457, 1462, 1470, 1476, 1487, 1673, 1779, 3045, 3054, 3056, 3111, 3120, 3163, 3164, 3165, 3177, 3198
Zero-point energy: 4.278 eV
Entropy at 298.15 K (vibrations below 60 cm^-1 counted as 60): 433.1 J/(mol K)
Rotational constants (GHz): 2.023, 0.858, 0.788

**CC(=O)C/C=C/c1ccc(C#N)cc1, C12H11NO**

25
CC(=O)C/C=C/c1ccc(C#N)cc1
C 0.369 0.486 0.446
C 3.626 -2.968 1.607
O 1.693 -3.213 0.237
C -3.251 1.972 -1.254
H 4.556 -2.472 1.331
H -2.896 3.713 -0.051
H 2.551 -0.478 1.568
H 3.429 -2.728 2.653
C -2.792 0.701 -1.613
H 0.819 -1.047 -0.922
C 2.394 -0.957 0.599
C 1.119 -0.511 -0.031
H -1.293 -0.787 -1.328
C -4.463 2.484 -1.823
C -1.367 2.228 0.215
N -5.442 2.900 -2.282
H 3.253 -0.672 -0.020
H 0.702 1.019 1.331
C -2.535 2.735 -0.332
H -0.813 2.822 0.930
C -1.624 0.207 -1.060
H 3.725 -4.043 1.498
H -3.359 0.108 -2.315
C -0.885 0.967 -0.146
C 2.485 -2.466 0.764

Vibrational wavenumbers, cm⁻¹: 26, 34, 46, 68, 107, 110, 144, 177, 232, 257, 299, 375, 407, 420, 463, 470, 525, 551, 556, 616, 657, 721, 735, 783, 827, 848, 852, 881, 893, 965, 975, 990, 993, 1038, 1043, 1119, 1133, 1184, 1198, 1215, 1226, 1240, 1298, 1322, 1331, 1346, 1381, 1401, 1441, 1453, 1474, 1487, 1547, 1604, 1657, 1711, 1778, 2279, 3009, 3044, 3074, 3115, 3141, 3165, 3182, 3184, 3197, 3210, 3212
Zero-point energy: 5.359 eV
Entropy at 298.15 K (vibrations below 60 cm^-1 counted as 60): 491.7 J/(mol K)
Rotational constants (GHz): 2.820, 0.223, 0.209

**CC(=O)C/C=C\c1ccc(C)cc1, C12H14O**

27
CC(=O)C/C=C\c1ccc(C)cc1
C -0.516 2.142 0.837
C -0.179 1.028 1.503
H -3.704 2.989 -1.585
H 1.409 -4.464 -1.119
C -2.839 3.140 -0.946
H -0.890 2.973 1.422
C 1.811 -2.148 1.316
C 1.264 -0.953 1.760
H 0.315 1.685 -1.098
H 1.542 -0.565 2.732
C -1.729 2.210 -1.359
H -2.506 4.176 -1.001
H -0.054 3.394 -0.812
C 0.361 -0.232 0.971
H 2.281 -4.636 0.407
C 1.463 -2.676 0.073
H 0.237 -2.374 -1.659
C -0.005 -0.771 -0.266
C 2.072 -3.958 -0.419
C 0.543 -1.973 -0.702
H 2.511 -2.682 1.946
O -1.887 1.365 -2.213
C -0.396 2.370 -0.643
H 3.014 -3.766 -0.935
H -0.737 -0.276 -0.888
H -3.110 2.940 0.091
H -0.271 1.062 2.583

Vibrational wavenumbers, cm⁻¹: 19, 28, 44, 64, 90, 111, 141, 185, 271, 291, 356, 395, 416, 429, 450, 518, 521, 592, 626, 654, 717, 742, 769, 816, 836, 852, 862, 890, 971, 981, 998, 999, 1010, 1038, 1048, 1064, 1075, 1139, 1184, 1209, 1215, 1249, 1258, 1273, 1301, 1327, 1352, 1395, 1417, 1432, 1447, 1473, 1479, 1490, 1497, 1500, 1555, 1613, 1662, 1691, 1771, 3036, 3038, 3044, 3105, 3114, 3127, 3128, 3142, 3164, 3165, 3166, 3175, 3183, 3208
Zero-point energy: 6.174 eV
Entropy at 298.15 K (vibrations below 60 cm^-1 counted as 60): 484.3 J/(mol K)
Rotational constants (GHz): 1.768, 0.401, 0.339

**CC(=O)C/C=C\c1ccc(Cl)cc1, C11H11ClO**

24
CC(=O)C/C=C\c1ccc(Cl)cc1
C -1.042 2.398 -0.847
H -1.166 0.290 -0.574
H -0.948 -4.172 1.230
C 1.680 2.126 -0.392
H 1.792 4.254 -0.702
C 0.997 -1.342 0.654
H -0.240 -1.941 2.269
C -1.057 -3.673 0.266
H 2.516 -0.398 -0.384
C -0.209 3.507 -0.883
C -0.350 -1.424 1.313
H -2.098 2.512 -1.042
H -0.114 -3.789 -0.268
Cl -0.877 5.066 -1.229
C 1.156 3.382 -0.660
O -2.307 -1.670 -0.030
H -1.859 -4.130 -0.304
H -0.767 -0.437 1.495
C -1.343 -2.209 0.468
H 1.638 -2.209 0.765
C 0.863 0.992 -0.324
H 2.744 2.023 -0.222
C -0.506 1.146 -0.571
C 1.495 -0.302 -0.031

Vibrational wavenumbers, cm⁻¹: 15, 45, 64, 82, 109, 135, 173, 254, 283, 335, 362, 398, 422, 451, 519, 522, 573, 597, 640, 696, 720, 759, 812, 826, 848, 864, 893, 970, 979, 998, 1002, 1033, 1051, 1074, 1121, 1131, 1183, 1207, 1214, 1258, 1272, 1302, 1316, 1343, 1396, 1428, 1446, 1473, 1481, 1492, 1533, 1610, 1643, 1690, 1771, 3042, 3046, 3116, 3128, 3145, 3165, 3168, 3179, 3203, 3212, 3215
Zero-point energy: 5.172 eV
Entropy at 298.15 K (vibrations below 60 cm^-1 counted as 60): 473.2 J/(mol K)
Rotational constants (GHz): 1.644, 0.308, 0.266